Calculated vibrations (gas phase, harmonic)

C#CNC[C@@]1(C)CCC[C@@H](NO)[C@H]1C, C11H20N2O

Harmonic vibrations (cm^-1): 30, 70, 104, 120, 138, 154, 189, 212, 227, 252, 277, 298, 314, 327, 344, 357, 373, 394, 409, 453, 460, 499, 507, 539, 580, 632, 661, 670, 740, 832, 855, 874, 907, 914, 939, 959, 979, 1001, 1022, 1028, 1045, 1066, 1081, 1084, 1121, 1155, 1180, 1189, 1199, 1217, 1240, 1274, 1278, 1308, 1331, 1344, 1360, 1366, 1371, 1385, 1388, 1393, 1413, 1418, 1427, 1473, 1485, 1493, 1496, 1503, 1506, 1515, 1517, 1523, 1530, 2195, 2996, 2998, 3014, 3020, 3028, 3035, 3041, 3050, 3062, 3083, 3094, 3097, 3111, 3122, 3131, 3133, 3456, 3475, 3576, 3842
Zero-point energy: 8.237 eV
Entropy at 298.15 K (vibrations below 60 cm^-1 counted as 60): 505.0 J/(mol K)
Rotational constants (GHz): 1.168, 0.396, 0.346

C#CNC[C@@H]1CN[C@H](OC(=O)c2ccccc2NC)C1, C15H19N3O2

Harmonic vibrations (cm^-1): 13, 19, 45, 48, 71, 83, 93, 114, 125, 137, 170, 206, 220, 240, 260, 281, 321, 357, 387, 402, 413, 435, 447, 461, 481, 528, 538, 549, 560, 594, 640, 659, 668, 676, 715, 755, 763, 788, 810, 816, 860, 861, 872, 899, 932, 956, 973, 982, 993, 1008, 1031, 1064, 1066, 1086, 1113, 1125, 1134, 1154, 1159, 1161, 1174, 1181, 1204, 1220, 1226, 1268, 1280, 1284, 1286, 1310, 1334, 1353, 1363, 1364, 1392, 1394, 1415, 1465, 1466, 1471, 1476, 1495, 1498, 1500, 1517, 1532, 1533, 1569, 1635, 1654, 1719, 2195, 3007, 3010, 3023, 3047, 3061, 3082, 3090, 3103, 3134, 3142, 3143, 3184, 3205, 3215, 3221, 3474, 3557, 3568, 3584
Zero-point energy: 8.861 eV
Entropy at 298.15 K (vibrations below 60 cm^-1 counted as 60): 599.7 J/(mol K)
Rotational constants (GHz): 0.465, 0.208, 0.168

C#CNCN(C#C)c1ccc2c(C=O)cccc2c1, C16H12N2O

Harmonic vibrations (cm^-1): 13, 26, 39, 78, 85, 105, 128, 153, 171, 191, 240, 256, 286, 339, 372, 375, 394, 410, 424, 439, 456, 484, 506, 510, 524, 557, 562, 611, 648, 653, 660, 678, 687, 708, 746, 767, 802, 850, 861, 870, 918, 928, 969, 993, 1006, 1018, 1037, 1072, 1095, 1127, 1139, 1181, 1195, 1213, 1236, 1243, 1285, 1310, 1356, 1393, 1404, 1414, 1427, 1443, 1474, 1477, 1504, 1516, 1556, 1623, 1642, 1673, 1746, 2195, 2197, 2920, 3058, 3119, 3172, 3178, 3203, 3205, 3206, 3244, 3470, 3472, 3568
Zero-point energy: 6.415 eV
Entropy at 298.15 K (vibrations below 60 cm^-1 counted as 60): 554.1 J/(mol K)
Rotational constants (GHz): 0.636, 0.230, 0.171

C#CNCN1CC[C@@]2([C@@](C)(CC)CNC)[C@H](C[C@H](Br)[C@@H]2CO)OC1, C18H32BrN3O2

Harmonic vibrations (cm^-1): 25, 44, 54, 72, 73, 81, 95, 115, 117, 122, 139, 142, 166, 180, 199, 209, 221, 231, 249, 254, 266, 282, 283, 290, 307, 316, 329, 344, 361, 374, 384, 392, 399, 407, 440, 451, 464, 472, 483, 520, 551, 558, 578, 587, 607, 628, 639, 674, 695, 744, 786, 804, 816, 862, 869, 896, 919, 926, 945, 958, 963, 971, 997, 1006, 1015, 1021, 1029, 1047, 1055, 1058, 1066, 1077, 1080, 1116, 1119, 1132, 1138, 1144, 1155, 1162, 1176, 1184, 1198, 1202, 1220, 1230, 1241, 1244, 1249, 1270, 1281, 1284, 1297, 1308, 1326, 1334, 1340, 1345, 1353, 1367, 1376, 1381, 1388, 1389, 1397, 1410, 1419, 1422, 1426, 1433, 1440, 1458, 1461, 1480, 1481, 1486, 1489, 1499, 1499, 1501, 1505, 1511, 1513, 1516, 1518, 1522, 1525, 1534, 1544, 2196, 2957, 2963, 2990, 3020, 3022, 3033, 3035, 3038, 3048, 3056, 3059, 3063, 3064, 3077, 3082, 3082, 3102, 3104, 3108, 3112, 3116, 3118, 3119, 3126, 3132, 3137, 3142, 3170, 3473, 3525, 3585, 3847
Zero-point energy: 13.478 eV
Entropy at 298.15 K (vibrations below 60 cm^-1 counted as 60): 709.5 J/(mol K)
Rotational constants (GHz): 0.277, 0.137, 0.130